# Vibrations of COC(=O)/C=C/[C@H]1C[C@H]1c1ccccc1, C13H14O2, computed (isolated molecules, harmonic)

Frequencies (harmonic, cm-1): 23, 27, 44, 85, 104, 138, 155, 176, 222, 233, 289, 322, 356, 410, 412, 452, 472, 542, 610, 627, 710, 723, 732, 746, 785, 844, 859, 868, 872, 927, 932, 948, 988, 998, 1006, 1011, 1019, 1048, 1058, 1069, 1081, 1103, 1132, 1173, 1177, 1186, 1190, 1197, 1220, 1233, 1260, 1294, 1317, 1335, 1352, 1400, 1424, 1478, 1480, 1495, 1496, 1509, 1537, 1629, 1654, 1704, 1778, 3064, 3144, 3144, 3148, 3160, 3174, 3175, 3177, 3178, 3188, 3195, 3197, 3208, 3238
Zero-point energy: 6.513 eV
Entropy at 298.15 K (vibrations below 60 cm^-1 counted as 60): 498.4 J/(mol K)
Rotational constants (GHz): 0.979, 0.306, 0.257